Enthalpies of homolysis, calculated (isolated molecules, 298.15 K, some bonds left out, ±0.4 kcal/mol):

CC1CNCS1:

bond	radicals formed	enthalpy of homolysis (kcal/mol)
C-C	methyl radical ([CH3]) + [CH]1CNCS1	81.6
C-H	[CH2]C1CNCS1 + hydrogen atom ([H])	100.5
C-H	C[C]1CNCS1 + hydrogen atom ([H])	91.0
C-H	CC1[CH]NCS1 + hydrogen atom ([H])	95.0
N-H	CC1C[N]CS1 + hydrogen atom ([H])	94.1
C-H	CC1CN[CH]S1 + hydrogen atom ([H])	90.5

CC1CNCSC1:

bond	radicals formed	enthalpy of homolysis (kcal/mol)
C-C	methyl radical ([CH3]) + [CH]1CNCSC1	89.0
C-H	[CH2]C1CNCSC1 + hydrogen atom ([H])	101.8
C-H	C[C]1CNCSC1 + hydrogen atom ([H])	97.0
N-H	CC1C[N]CSC1 + hydrogen atom ([H])	95.6
C-H	CC1CN[CH]SC1 + hydrogen atom ([H])	90.6
C-H	CC1[CH]SCNC1 + hydrogen atom ([H])	93.5